Calculated conformers of C[C@H]1CO[C@@H]2N[C@H](OC(F)(F)F)CCCC[C@H]12 (isolated molecules, atoms numbered as in the SMILES, hydrogens last, ±0.1 kcal/mol)

| conformer | shape | energy above the lowest (kcal/mol) |
| --- | --- | --- |
| 1 | N6-C7-O8-C9 92°; C7-O8-C9-F10 65° | 0.00 |
| 2 | N6-C7-O8-C9 122°; C7-O8-C9-F10 -60° | 0.99 |
| 3 | N6-C7-O8-C9 126°; C7-O8-C9-F10 -62° | 1.24 |